Computed electron affinities of radicals (gas phase, 298.15 K, machine-learned potential, ±0.6 kcal/mol)

radical	anion	electron affinity (kcal/mol)
[CH2]S(=O)(=O)Oc1ccc(C2CC2)cc1	[CH2-]S(=O)(=O)Oc1ccc(C2CC2)cc1	61.3